Computed conformers (gas phase, atoms numbered as in the SMILES, hydrogens last, machine-learned potential, ±0.4 kJ/mol)

**CS[C@]1(F)[C@H](C(=O)O)C[C@H]1N**

conformer: shape | relative energy (kJ/mol)
1: C1-S2-C3-F4 55°; C3-C5-C6-O7 -84°; C5-C6-O8-H16 -177°; C9-C10-N11-H20 -176° | 0.00
2: C1-S2-C3-F4 -75°; C3-C5-C6-O7 -89°; C5-C6-O8-H16 -176°; C9-C10-N11-H20 64° | 6.25
3: C1-S2-C3-F4 -61°; C3-C5-C6-O7 -98°; C5-C6-O8-H16 -177°; C9-C10-N11-H20 164° | 10.61
4: C1-S2-C3-F4 -74°; C3-C5-C6-O7 100°; C5-C6-O8-H16 177°; C9-C10-N11-H20 -176° | 11.69
5: C1-S2-C3-F4 45°; C3-C5-C6-O7 57°; C5-C6-O8-H16 -178°; C9-C10-N11-H20 162° | 13.01

**CS[C@]1(F)[C@H](N)C[C@@H]1C(=O)O**

1: C1-S2-C3-F4 -62°; C3-C5-N6-H16 -53°; C7-C8-C9-O10 -18°; C8-C9-O11-H21 179° | 0.00
2: C1-S2-C3-F4 -53°; C3-C5-N6-H16 68°; C7-C8-C9-O10 -16°; C8-C9-O11-H21 177° | 4.79
3: C1-S2-C3-F4 -55°; C3-C5-N6-H16 -51°; C7-C8-C9-O10 162°; C8-C9-O11-H21 -177° | 8.79
4: C1-S2-C3-F4 62°; C3-C5-N6-H16 64°; C7-C8-C9-O10 -12°; C8-C9-O11-H21 177°; hydrogen bond N6-H···O10 2.29 Å | 9.73
5: C1-S2-C3-F4 69°; C3-C5-N6-H16 -60°; C7-C8-C9-O10 -14°; C8-C9-O11-H21 176° | 10.27

**CS[C@]1(F)[C@@H](N)C[C@H]1C(=O)O**

1: C1-S2-C3-F4 -58°; C3-C5-N6-H16 44°; C7-C8-C9-O10 3°; C8-C9-O11-H21 -179° | 0.00
2: C1-S2-C3-F4 64°; C3-C5-N6-H16 53°; C7-C8-C9-O10 18°; C8-C9-O11-H21 -177°; hydrogen bond N6-H···O10 2.27 Å | 0.67
3: C1-S2-C3-F4 -64°; C3-C5-N6-H16 -68°; C7-C8-C9-O10 -135°; C8-C9-O11-H21 8°; hydrogen bond O11-H···N6 1.78 Å | 0.84
4: C1-S2-C3-F4 70°; C3-C5-N6-H16 -75°; C7-C8-C9-O10 -1°; C8-C9-O11-H21 -177° | 3.22
5: C1-S2-C3-F4 -71°; C3-C5-N6-H16 -78°; C7-C8-C9-O10 -104°; C8-C9-O11-H21 7° | 14.25

**CC[P@](C)n1c(C=O)cc(S(C)(=O)=O)c1S**

1: C1-C2-P3-C4 -75°; C2-P3-N5-C6 51°; N5-C6-C7-O8 -1°; C9-C10-S11-C12 -98°; C10-C15-S16-H30 13° | 0.00
2: C1-C2-P3-C4 164°; C2-P3-N5-C6 -122°; N5-C6-C7-O8 179°; C9-C10-S11-C12 -97°; C10-C15-S16-H30 20° | 14.38
3: C1-C2-P3-C4 167°; C2-P3-N5-C6 49°; N5-C6-C7-O8 -178°; C9-C10-S11-C12 -94°; C10-C15-S16-H30 13° | 15.85
4: C1-C2-P3-C4 -70°; C2-P3-N5-C6 -119°; N5-C6-C7-O8 179°; C9-C10-S11-C12 -98°; C10-C15-S16-H30 22° | 18.73
5: C1-C2-P3-C4 -77°; C2-P3-N5-C6 49°; N5-C6-C7-O8 -178°; C9-C10-S11-C12 -95°; C10-C15-S16-H30 13° | 20.10

**CNS(=O)(=O)CCO**

1: C1-N2-S3-O4 -20°; N2-S3-C6-C7 70°; S3-C6-C7-O8 72°; C6-C7-O8-H17 -58°; hydrogen bond O8-H···O5 2.06 Å | 0.00
2: C1-N2-S3-O4 -21°; N2-S3-C6-C7 -167°; S3-C6-C7-O8 75°; C6-C7-O8-H17 -59°; hydrogen bond O8-H···O4 2.07 Å | 1.27
3: C1-N2-S3-O4 -25°; N2-S3-C6-C7 58°; S3-C6-C7-O8 -77°; C6-C7-O8-H17 58° | 2.44
4: C1-N2-S3-O4 178°; N2-S3-C6-C7 -72°; S3-C6-C7-O8 66°; C6-C7-O8-H17 -176° | 2.53
5: C1-N2-S3-O4 -148°; N2-S3-C6-C7 170°; S3-C6-C7-O8 -75°; C6-C7-O8-H17 56°; hydrogen bond O8-H···O4 2.11 Å | 3.43